## Calculated enthalpies of isomers (isolated molecules, 298.15 K, ±0.2 kcal/mol)

### C4H5F3S

isomer: relative enthalpy (kcal/mol)
- FC(F)(F)C/C=C/S: 0.0
- FC(F)(F)C/C=C\S: 0.0

### C17H27NOS2

- CC(C)[C@H]1C[C@@H]([C@@H](C)[C@H]2CCCc3c2nsc3S)[C@H](O)C1: 2.6
- CC(C)[C@H]1C[C@H]([C@@H](C)[C@@H]2CCCc3c2nsc3S)[C@H](O)C1: 2.1
- CC(C)[C@H]1C[C@H]([C@H](C)[C@H]2CCCc3c2nsc3S)[C@@H](O)C1: 1.6
- CC(C)[C@H]1C[C@H]([C@@H](C)[C@H]2CCCc3c2nsc3S)[C@@H](O)C1: 0.0

### C8H13NO

- NC[C@H]1C[C@H]1/C=C\[C@H]1CO1: 1.3
- NC[C@H]1C[C@H]1/C=C/[C@H]1CO1: 0.7
- NC[C@H]1C[C@H]1/C=C\[C@@H]1CO1: 1.3
- NC[C@H]1C[C@H]1/C=C/[C@@H]1CO1: 0.0

### C8H15O3P

- CP(C)CC(=O)/C=C(/O)CCO: 8.2
- CP(C)CC(=O)/C=C(\O)CCO: 0.0

### C14H17F3N4O2

- CO/C=C\c1nn(C(F)(F)F)cc1C#CN(C)[C@H](O)N1CCC1: 6.0
- CO/C=C/c1nn(C(F)(F)F)cc1C#CN(C)[C@H](O)N1CCC1: 0.0

### C11H11ClO2

- COc1ccc(/C=C\C(=O)CCl)cc1: 5.1
- COc1ccc(/C=C/C(=O)CCl)cc1: 0.0

### C10H11ClO

- CO[C@H]1C[C@@H]1c1ccc(Cl)cc1: 0.5
- CO[C@H]1C[C@H]1c1ccc(Cl)cc1: 0.0

### C10H18ClNO3S

- C[C@]12CCO[C@H]1C[C@H](S(C)(=O)=O)[C@@H](Cl)[C@H]2N: 0.0
- C[C@]12CCO[C@@H]1C[C@H](S(C)(=O)=O)[C@H](Cl)[C@@H]2N: 6.7
- C[C@]12CCO[C@@H]1C[C@H](S(C)(=O)=O)[C@H](Cl)[C@H]2N: 8.6
- C[C@]12CCO[C@H]1C[C@@H](S(C)(=O)=O)[C@@H](Cl)[C@H]2N: 2.3